Bond lengths and angles (calculated, gas phase, atoms numbered as in the SMILES, hydrogens last)

**Oc1cnc(NC(F)F)cc1Oc1cccnc1**

| bond | length (Å) |
| --- | --- |
| O1-C2 | 1.358 |
| C2:C3 | 1.381 |
| C3:N4 | 1.338 |
| N4:C5 | 1.326 |
| C5-N6 | 1.402 |
| N6-C7 | 1.394 |
| C7-F8 | 1.360 |
| C7-F9 | 1.370 |
| C5:C10 | 1.397 |
| C10:C11 | 1.381 |
| C11-O12 | 1.369 |
| O12-C13 | 1.382 |
| C13:C14 | 1.386 |
| C14:C15 | 1.387 |
| C15:C16 | 1.391 |
| C16:N17 | 1.334 |
| N17:C18 | 1.333 |
| C11:C2 | 1.396 |
| C18:C13 | 1.387 |

| angle | value (degrees) |
| --- | --- |
| O1-C2-C3 | 120.6 |
| O1-C2-C11 | 121.8 |
| C3-C2-C11 | 117.6 |
| C2-C3-N4 | 123.3 |
| C3-N4-C5 | 118.0 |
| N4-C5-N6 | 114.2 |
| N4-C5-C10 | 123.9 |
| N6-C5-C10 | 121.9 |
| C5-N6-C7 | 123.4 |
| N6-C7-F8 | 111.3 |
| N6-C7-F9 | 113.3 |
| F8-C7-F9 | 104.6 |
| C5-C10-C11 | 117.0 |
| C10-C11-O12 | 125.0 |

**Oc1cnc(Nc2cc[nH]n2)nn1**

| bond | length (Å) |
| --- | --- |
| O1-C2 | 1.347 |
| C2:C3 | 1.409 |
| C3:N4 | 1.305 |
| N4:C5 | 1.360 |
| C5-N6 | 1.361 |
| N6-C7 | 1.387 |
| C7:C8 | 1.411 |
| C8:C9 | 1.378 |
| C9:N10 | 1.347 |
| N10:N11 | 1.347 |
| C5:N12 | 1.326 |
| N12:N13 | 1.344 |
| N13:C2 | 1.306 |
| N11:C7 | 1.329 |

| angle | value (degrees) |
| --- | --- |
| O1-C2-C3 | 119.0 |
| O1-C2-N13 | 119.2 |
| C3-C2-N13 | 121.8 |
| C2-C3-N4 | 120.0 |
| C3-N4-C5 | 115.3 |
| N4-C5-N6 | 114.0 |
| N4-C5-N12 | 126.2 |
| N6-C5-N12 | 119.9 |
| C5-N6-C7 | 128.4 |
| N6-C7-C8 | 130.8 |
| N6-C7-N11 | 116.8 |
| C8-C7-N11 | 112.5 |
| C7-C8-C9 | 103.6 |
| C8-C9-N10 | 107.0 |

**Oc1cnccc1/C=C/c1[nH]cnc1C#Cc1csnn1**

| bond | length (Å) |
| --- | --- |
| O1-C2 | 1.366 |
| C2:C3 | 1.390 |
| C3:N4 | 1.331 |
| N4:C5 | 1.336 |
| C5:C6 | 1.386 |
| C6:C7 | 1.400 |
| C7-C8 | 1.457 |
| C8=C9 | 1.348 |
| C9-C10 | 1.445 |
| C10:N11 | 1.375 |
| N11:C12 | 1.359 |
| C12:N13 | 1.309 |
| N13:C14 | 1.380 |
| C14-C15 | 1.413 |
| C15#C16 | 1.211 |
| C16-C17 | 1.417 |
| C17:C18 | 1.375 |
| C18:S19 | 1.682 |
| S19:N20 | 1.683 |
| N20:N21 | 1.282 |
| C7:C2 | 1.400 |
| C14:C10 | 1.389 |
| N21:C17 | 1.379 |

| angle | value (degrees) |
| --- | --- |
| O1-C2-C3 | 120.8 |
| O1-C2-C7 | 119.7 |
| C3-C2-C7 | 119.5 |
| C2-C3-N4 | 124.3 |
| C3-N4-C5 | 116.7 |
| N4-C5-C6 | 123.2 |
| C5-C6-C7 | 120.7 |
| C6-C7-C8 | 117.9 |
| C6-C7-C2 | 115.7 |
| C8-C7-C2 | 126.4 |
| C7-C8-C9 | 128.2 |
| C8-C9-C10 | 123.6 |
| C9-C10-N11 | 121.5 |
| C9-C10-C14 | 134.7 |

**Oc1cnccc1/C=C\c1[nH]cnc1C#Cc1csnn1**

| bond | length (Å) |
| --- | --- |
| O1-C2 | 1.359 |
| C2:C3 | 1.394 |
| C3:N4 | 1.332 |
| N4:C5 | 1.336 |
| C5:C6 | 1.387 |
| C6:C7 | 1.393 |
| C7-C8 | 1.470 |
| C8=C9 | 1.341 |
| C9-C10 | 1.456 |
| C10:N11 | 1.374 |
| N11:C12 | 1.361 |
| C12:N13 | 1.307 |
| N13:C14 | 1.383 |
| C14-C15 | 1.415 |
| C15#C16 | 1.210 |
| C16-C17 | 1.417 |
| C17:C18 | 1.376 |
| C18:S19 | 1.680 |
| S19:N20 | 1.671 |
| N20:N21 | 1.287 |
| C7:C2 | 1.394 |
| C14:C10 | 1.383 |
| N21:C17 | 1.376 |

| angle | value (degrees) |
| --- | --- |
| O1-C2-C3 | 122.1 |
| O1-C2-C7 | 118.8 |
| C3-C2-C7 | 119.0 |
| C2-C3-N4 | 123.6 |
| C3-N4-C5 | 117.2 |
| N4-C5-C6 | 123.3 |
| C5-C6-C7 | 119.6 |
| C6-C7-C8 | 122.7 |
| C6-C7-C2 | 117.2 |
| C8-C7-C2 | 120.2 |
| C7-C8-C9 | 125.3 |
| C8-C9-C10 | 125.4 |
| C9-C10-N11 | 122.7 |
| C9-C10-C14 | 132.9 |

**Oc1cnccc1C[C@H]1Sc2ccsc21**

| bond | length (Å) |
| --- | --- |
| O1-C2 | 1.365 |
| C2:C3 | 1.390 |
| C3:N4 | 1.332 |
| N4:C5 | 1.334 |
| C5:C6 | 1.390 |
| C6:C7 | 1.390 |
| C7-C8 | 1.501 |
| C8-C9 | 1.520 |
| C9-S10 | 1.878 |
| S10-C11 | 1.777 |
| C11:C12 | 1.416 |
| C12:C13 | 1.373 |
| C13:S14 | 1.727 |
| S14:C15 | 1.710 |
| C7:C2 | 1.394 |
| C15-C9 | 1.504 |
| C15:C11 | 1.358 |

| angle | value (degrees) |
| --- | --- |
| O1-C2-C3 | 122.5 |
| O1-C2-C7 | 117.8 |
| C3-C2-C7 | 119.7 |
| C2-C3-N4 | 123.5 |
| C3-N4-C5 | 117.1 |
| N4-C5-C6 | 123.2 |
| C5-C6-C7 | 120.0 |
| C6-C7-C8 | 122.6 |
| C6-C7-C2 | 116.5 |
| C8-C7-C2 | 120.8 |
| C7-C8-C9 | 109.6 |
| C8-C9-S10 | 114.6 |
| C8-C9-C15 | 116.7 |
| S10-C9-C15 | 87.5 |

**Oc1cnn(CC[C@H]2C[C@H]3CCCC[C@]34CSCC[C@H]24)n1**

| bond | length (Å) |
| --- | --- |
| O1-C2 | 1.345 |
| C2:C3 | 1.396 |
| C3:N4 | 1.337 |
| N4:N5 | 1.318 |
| N5-C6 | 1.449 |
| C6-C7 | 1.523 |
| C7-C8 | 1.521 |
| C8-C9 | 1.531 |
| C9-C10 | 1.526 |
| C10-C11 | 1.526 |
| C11-C12 | 1.525 |
| C12-C13 | 1.524 |
| C13-C14 | 1.525 |
| C14-C15 | 1.536 |
| C15-C16 | 1.530 |
| C16-S17 | 1.808 |
| S17-C18 | 1.825 |
| C18-C19 | 1.522 |
| C19-C20 | 1.523 |
| N5:N21 | 1.334 |
| N21:C2 | 1.327 |
| C20-C8 | 1.548 |
| C15-C10 | 1.545 |
| C20-C15 | 1.556 |

| angle | value (degrees) |
| --- | --- |
| O1-C2-C3 | 127.3 |
| O1-C2-N21 | 123.1 |
| C3-C2-N21 | 109.6 |
| C2-C3-N4 | 107.5 |
| C3-N4-N5 | 104.3 |
| N4-N5-C6 | 122.6 |
| N4-N5-N21 | 115.5 |
| C6-N5-N21 | 121.5 |
| N5-C6-C7 | 111.5 |
| C6-C7-C8 | 113.0 |
| C7-C8-C9 | 114.6 |
| C7-C8-C20 | 112.9 |
| C9-C8-C20 | 105.9 |
| C8-C9-C10 | 103.0 |